# Calculated electron affinities of radicals (isolated molecules, 298.15 K, ±2 kJ/mol)

radical	anion	electron affinity (kJ/mol)
COCC[C](C#N)CN	COCC[C-](C#N)CN	142.9
COCCC(C#N)C[NH]	COCCC(C#N)C[NH-]	139.3